## Enthalpies of isomers (computed, isolated molecules, 298.15 K)

### C5H3ClF3N (±1.9 kJ/mol)

isomer: enthalpy above the lowest of these (kJ/mol)
- FC(F)(F)c1cc(Cl)c[nH]1: 0
- FC(F)(F)c1ccc(Cl)[nH]1: 0

### C11H10N2O2 (±1 kJ/mol)

- CO/C=N/C(=O)Cc1ccc(C#N)cc1: 0
- CO/C=N\C(=O)Cc1ccc(C#N)cc1: 19

### C7H10F2O2 (±0.9 kJ/mol)

- O=CC[C@H](C[C@@H]1CO1)C(F)F: 0
- O=CC[C@H](C[C@H]1CO1)C(F)F: 0

### C9H13NO (±0.9 kJ/mol)

- NC[C@@H]1C=C[C@H]([C@H]2CO2)C=C1: 0
- NC[C@@H]1C=C[C@@H]([C@H]2CO2)C=C1: 0

### C9H13N (±0.8 kJ/mol)

- C=CC[C@@H]1C=C[C@@H](N)C=C1: 0
- C=CC[C@@H]1C=C[C@H](N)C=C1: 0

### C13H20O (±1 kJ/mol)

- CC(=O)C[C@@H]1C=C[C@H](C(C)(C)C)C=C1: 0
- CC(=O)C[C@@H]1C=C[C@@H](C(C)(C)C)C=C1: 1

### C7H12O3 (±0.8 kJ/mol)

- CC/C=C/[C@H](O)CC(=O)O: 0
- CC/C=C\[C@H](O)CC(=O)O: 6

### C15H26N2OS (±1.2 kJ/mol)

- C(=C/[C@H]1OC[C@@H]2CCCN[C@@H]2S1)/[C@@H]1CCCNCC1: 0
- C(=C/[C@H]1OC[C@@H]2CCCN[C@H]2S1)/[C@H]1CCCNCC1: 4
- C(=C\[C@H]1OC[C@H]2CCCN[C@@H]2S1)/[C@H]1CCCNCC1: 6
- C(=C/[C@H]1OC[C@@H]2CCCN[C@@H]2S1)/[C@H]1CCCNCC1: 27